## Computed electron affinities of radicals (isolated molecules, 298.15 K, ±1.9 kJ/mol)

radical	anion	electron affinity (kJ/mol)
O[N]Cc1cnc[nH]1	O[N-]Cc1cnc[nH]1	90
ONCC1=CN=C[N]1	ONCc1cnc[n-]1	286